**Tautomers (computed, isolated molecules, 298.15 K, ±1.2 kJ/mol)**

tautomer A: tautomer B | ΔH (A to B) (kJ/mol) | ΔG (A to B) (kJ/mol) | B at equilibrium (%)
C=C(C)CC=O: C=C(C)C=CO | 17.8 | 21.9 | <1